Calculated bonds broken and formed (gas phase, 298.15 K, bond dissociation enthalpies in kJ/mol, from a machine-learned potential, ±2 kJ/mol)

CC(=O)NCC(Cl)CCC(C)(C)C + Br (hydrogen bromide) -> CC(=O)NCC(Cl)CCBr + CC(C)C (isobutane): ΔH 22.2 kJ/mol
  broken: C-C in CC(=O)NCC(Cl)CCC(C)(C)C 364.0, Br-H in Br (hydrogen bromide) 364.7
  formed: C-Br in CC(=O)NCC(Cl)CCBr 301.6, C-H in CC(C)C (isobutane) 404.9